# Reaction enthalpies from bond strengths (calculated, isolated molecules, 298.15 K, bond dissociation enthalpies in kJ/mol, machine-learned potential, ±2 kJ/mol)

CC(C)C#[N+][O-] + [H][H] → C + CCC#[N+][O-]
Broken: C-C in CC(C)C#[N+][O-] 319, H-H in [H][H] 435
Formed: C-H in C 438, C-H in CCC#[N+][O-] 363
ΔH = 754 - 801 = -47 kJ/mol

c1ccc(OC2CO2)cc1 + N → Nc1ccccc1 + OC1CO1
Broken: C-O in c1ccc(OC2CO2)cc1 394, N-H in N 449
Formed: C-N in Nc1ccccc1 435, O-H in OC1CO1 414
ΔH = 843 - 849 = -6 kJ/mol